Computed reaction energies (isolated molecules, 298.15 K, ±0.04 eV)

| reaction | type | ΔH (eV) | Gibbs energy of reaction (eV) |
| --- | --- | --- | --- |
| CCc1cc(C#N)nc(NC(C)=O)c1 + water (O) ⇌ CCc1cc(NC(C)=O)nc(C(N)=O)c1 | addition of water to the C≡N bond | -1.008 | -0.517 |
| CCc1cc(C#N)nc(S(C)(=O)=O)c1 + chlorine (ClCl) ⇌ CCc1cc(C#N)nc(S(=O)(=O)CCl)c1 + hydrogen chloride (Cl) | chlorination of a saturated carbon | -0.996 | -0.956 |
| CCc1cc(C(C)(C)C)cc(C(F)(F)F)n1 + chlorine (ClCl) ⇌ CC(Cl)c1cc(C(C)(C)C)cc(C(F)(F)F)n1 + hydrogen chloride (Cl) | chlorination of a saturated carbon | -1.292 | -1.249 |
| CCc1cc(C(C)C)cc(C(N)=O)n1 + chlorine (ClCl) ⇌ CCc1cc(C(C)(C)Cl)cc(C(N)=O)n1 + hydrogen chloride (Cl) | chlorination of a saturated carbon | -1.331 | -1.273 |
| CCc1cc(C(C)C)cc(Cc2ccccc2)n1 + methane (C) ⇌ propane (CCC) + CCc1cc(C)cc(Cc2ccccc2)n1 | exchange of groups with methane | 0.171 | 0.047 |
| CCc1cc(C(F)(F)F)cc(C=O)n1 + hydrogen peroxide (OO) ⇌ CCc1cc(C(F)(F)F)cc(C(=O)O)n1 + water (O) | oxidation of the C(=O)-H group with hydrogen peroxide | -3.800 | -3.724 |